# Calculated conformers (gas phase, atoms numbered as in the SMILES, hydrogens last, from a machine-learned potential, ±0.4 kJ/mol)

## COc1c[nH]c2cc(F)ccc12

conformer: shape, ΔE (kJ/mol)
1: C1-O2-C3-C4 0°, 0.00
2: C1-O2-C3-C4 -180°, 15.28

## CS(=O)(=O)C[C@@](O)(C#N)CC(=O)O

1: C1-S2-C5-C6 -87°; S2-C5-C6-O7 -62°; C5-C6-O7-H19 53°; C5-C6-C10-C11 -64°; C6-C10-C11-O12 14°; hydrogen bond O7-H···O4 1.89 Å, 0.00
2: C1-S2-C5-C6 85°; S2-C5-C6-O7 -172°; C5-C6-O7-H19 -175°; C5-C6-C10-C11 173°; C6-C10-C11-O12 -16°; hydrogen bond O7-H···O12 1.95 Å, 5.06
3: C1-S2-C5-C6 -164°; S2-C5-C6-O7 70°; C5-C6-O7-H19 -51°; C5-C6-C10-C11 -55°; C6-C10-C11-O12 1°; hydrogen bond O7-H···O3 1.95 Å, 9.36
4: C1-S2-C5-C6 -66°; S2-C5-C6-O7 72°; C5-C6-O7-H19 -103°; C5-C6-C10-C11 86°; C6-C10-C11-O12 27°; hydrogen bond O7-H···O12 1.80 Å, 12.88
5: C1-S2-C5-C6 162°; S2-C5-C6-O7 166°; C5-C6-O7-H19 -177°; C5-C6-C10-C11 171°; C6-C10-C11-O12 -16°; hydrogen bond O7-H···O12 1.93 Å, 14.38

## NC(=O)c1ccnc(CO)n1

1: H12-N1-C2-O3 1°; N1-C2-C4-C5 -180°; N7-C8-C9-O10 0°; C8-C9-O10-H18 0°; hydrogen bond O10-H···N7 2.03 Å, 0.00
2: H12-N1-C2-O3 179°; N1-C2-C4-C5 -180°; N7-C8-C9-O10 -178°; C8-C9-O10-H18 -3°; hydrogen bond O10-H···N11 2.05 Å, 4.81
3: H12-N1-C2-O3 -178°; N1-C2-C4-C5 -179°; N7-C8-C9-O10 111°; C8-C9-O10-H18 -178°, 19.51

## O=C(O)CC(=O)CC(=O)c1cccs1

1: O1-C2-O3-H15 0°; O1-C2-C4-C5 15°; C2-C4-C5-O6 -147°; C4-C5-C7-C8 45°; C5-C7-C8-O9 -5°, 0.00
2: O1-C2-O3-H15 1°; O1-C2-C4-C5 17°; C2-C4-C5-O6 120°; C4-C5-C7-C8 -63°; C5-C7-C8-O9 2°, 0.43
3: O1-C2-O3-H15 0°; O1-C2-C4-C5 0°; C2-C4-C5-O6 143°; C4-C5-C7-C8 -42°; C5-C7-C8-O9 -13°, 3.10
4: O1-C2-O3-H15 0°; O1-C2-C4-C5 2°; C2-C4-C5-O6 -144°; C4-C5-C7-C8 40°; C5-C7-C8-O9 16°, 3.10

## CC(=O)N[C@@H](NCCl)C(=O)O

1: C1-C2-N4-C5 -180°; C2-N4-C5-N6 65°; N4-C5-N6-C7 -169°; C5-N6-C7-Cl8 56°; N4-C5-C9-O10 -8°; hydrogen bond N6-H···O3 2.22 Å, 0.00
2: C1-C2-N4-C5 170°; C2-N4-C5-N6 77°; N4-C5-N6-C7 -104°; C5-N6-C7-Cl8 -86°; N4-C5-C9-O10 22°; hydrogen bond O11-H···N6 2.07 Å, 0.36
3: C1-C2-N4-C5 -169°; C2-N4-C5-N6 158°; N4-C5-N6-C7 65°; C5-N6-C7-Cl8 -98°; N4-C5-C9-O10 -125°; hydrogen bond O11-H···O3 1.67 Å, 0.99
4: C1-C2-N4-C5 175°; C2-N4-C5-N6 175°; N4-C5-N6-C7 63°; C5-N6-C7-Cl8 -75°; N4-C5-C9-O10 -37°, 1.97
5: C1-C2-N4-C5 166°; C2-N4-C5-N6 88°; N4-C5-N6-C7 -79°; C5-N6-C7-Cl8 -163°; N4-C5-C9-O10 21°; hydrogen bond O11-H···N6 2.00 Å, 3.38

## NC(=O)[C@@H]1CCC[C@@H](Br)N1

1: H11-N1-C2-O3 8°; N1-C2-C4-C5 101°; C2 on C4 equatorial; Br9 on C8 axial, 0.00
2: H11-N1-C2-O3 -172°; N1-C2-C4-C5 153°; C2 on C4 equatorial; Br9 on C8 axial, 22.80
3: H11-N1-C2-O3 -175°; N1-C2-C4-C5 -47°, 24.52
4: H11-N1-C2-O3 9°; N1-C2-C4-C5 -54°; C2 on C4 axial; Br9 on C8 equatorial, 28.93
5: H11-N1-C2-O3 -8°; N1-C2-C4-C5 -175°; C2 on C4 axial; Br9 on C8 equatorial, 36.99